Distorted molecules: calculated positions (Å), displacements from the relaxed shape (Å), forces (eV/Å, ±0.009) and work on the way back, half of force times distance (eV); atoms in the order of the SMILES, hydrogens last

C[Si](C)(C)[C@H]1CC[C@@H](OC(F)(F)F)CC1

atom x y z dx dy dz Fx Fy Fz work
C1 3.123 -1.762 0.767 0.000 0.000 0.000 0.086 0.177 -0.089 0.000
Si2 1.355 -1.302 1.168 0.000 0.000 0.000 0.579 0.296 -0.290 0.000
C3 1.350 0.180 2.312 0.000 0.000 0.000 -0.076 -0.079 0.031 0.000
C4 0.613 -2.767 1.983 0.103 -0.024 -0.027 -3.703 1.226 0.795 0.216
C5 0.441 -0.899 -0.428 0.000 0.000 0.000 -0.058 -0.055 0.027 0.000
C6 -1.081 -0.772 -0.210 0.000 0.000 0.000 0.008 0.013 0.021 0.000
C7 -1.728 -0.032 -1.372 0.000 0.000 0.000 -0.010 -0.018 -0.032 0.000
C8 -1.248 1.417 -1.428 0.000 0.000 0.000 -0.009 0.023 0.006 0.000
O9 -2.128 2.261 -0.631 0.000 0.000 0.000 -0.017 0.002 0.002 0.000
C10 -3.050 2.941 -1.309 0.000 0.000 0.000 0.030 -0.017 -0.018 0.000
F11 -2.515 3.843 -2.147 0.000 0.000 0.000 -0.003 -0.006 0.001 0.000
F12 -3.818 3.588 -0.450 0.000 0.000 0.000 -0.011 0.005 0.007 0.000
F13 -3.836 2.156 -2.064 0.000 0.000 0.000 0.005 0.011 0.011 0.000
C14 0.142 1.584 -0.831 0.000 0.000 0.000 0.009 0.007 -0.031 0.000
C15 1.001 0.361 -1.135 0.000 0.000 0.000 0.010 0.024 0.039 0.000
H16 3.669 -2.016 1.677 0.000 0.000 0.000 -0.014 0.003 0.002 0.000
H17 3.656 -0.942 0.282 0.000 0.000 0.000 0.051 -0.023 -0.015 0.000
H18 3.164 -2.627 0.103 0.000 0.000 0.000 -0.016 0.004 0.001 0.000
H19 0.335 0.482 2.579 0.000 0.000 0.000 0.010 0.013 0.004 0.000
H20 1.849 1.038 1.861 0.000 0.000 0.000 0.004 -0.009 -0.021 0.000
H21 1.876 -0.058 3.238 0.000 0.000 0.000 0.001 0.005 0.006 0.000
H22 0.479 -3.617 1.357 0.000 0.000 0.000 0.252 -0.789 -0.523 0.000
H23 -0.515 -2.495 2.286 0.000 0.000 0.000 2.190 -0.402 -0.634 0.000
H24 1.040 -3.026 2.920 0.000 0.000 0.000 0.690 -0.373 0.692 0.000
H25 0.604 -1.756 -1.091 0.000 0.000 0.000 0.003 0.001 -0.003 0.000
H26 -1.302 -0.230 0.716 0.000 0.000 0.000 -0.002 -0.012 -0.015 0.000
H27 -1.522 -1.762 -0.095 0.000 0.000 0.000 -0.004 -0.003 -0.002 0.000
H28 -2.815 -0.043 -1.309 0.000 0.000 0.000 -0.001 0.003 -0.002 0.000
H29 -1.456 -0.525 -2.309 0.000 0.000 0.000 0.001 0.007 0.018 0.000
H30 -1.270 1.786 -2.453 0.000 0.000 0.000 0.000 -0.005 0.008 0.000
H31 0.033 1.701 0.248 0.000 0.000 0.000 -0.004 -0.003 0.003 0.000
H32 0.598 2.499 -1.208 0.000 0.000 0.000 -0.005 -0.011 0.010 0.000
H33 2.032 0.561 -0.836 0.000 0.000 0.000 0.003 -0.005 -0.001 0.000
H34 1.030 0.209 -2.217 0.000 0.000 0.000 -0.005 -0.010 -0.007 0.000

Sum of the work: 0.216 eV. Energy above the relaxed shape: 0.238 eV

C[N+](C)([O-])CCC(N)=O

atom x y z dx dy dz Fx Fy Fz work
C1 -1.881 0.795 -0.625 -0.067 -0.090 -0.084 5.906 3.430 9.800 0.764
N2 -0.323 0.532 -0.595 0.065 0.011 0.134 -2.173 -0.312 -8.572 0.647
C3 0.536 1.570 -1.588 0.288 0.059 0.043 -9.617 2.454 3.320 1.241
O4 -0.287 -0.703 -1.413 0.036 0.015 -0.100 0.609 0.885 1.729 0.069
C5 0.281 0.501 0.609 -0.058 -0.044 0.019 4.806 4.855 0.591 0.241
C6 0.006 -0.594 1.392 0.026 0.034 -0.104 5.907 -0.687 7.572 0.329
C7 1.305 -1.633 1.454 0.278 0.102 -0.062 -6.452 -0.163 -1.478 0.859
N8 1.444 -2.165 0.236 0.056 0.006 -0.059 3.636 -1.942 0.395 -0.084
O9 1.392 -2.198 2.497 -0.087 -0.040 -0.070 2.435 -0.648 2.358 0.175
H10 -2.107 0.727 -1.570 0.177 -0.076 -0.056 -1.968 -0.330 -4.650 0.031
H11 -2.192 0.102 0.248 0.066 -0.063 0.113 -0.332 1.168 -2.193 0.172
H12 -1.660 2.035 -0.020 0.237 0.139 0.123 -1.955 -3.175 -2.090 0.581
H13 0.200 2.589 -1.108 -0.038 0.087 0.069 2.348 -1.478 -0.606 0.130
H14 1.381 1.160 -1.896 0.118 -0.013 -0.088 3.879 -1.365 -0.560 -0.262
H15 -0.246 1.565 -2.343 0.063 0.063 0.219 0.687 -0.203 -0.874 0.080
H16 1.365 0.531 0.297 -0.031 0.006 -0.038 -0.634 -0.150 0.725 0.004
H17 0.180 1.498 1.102 0.069 -0.003 0.040 -0.361 -0.551 -0.287 0.017
H18 -0.074 -0.346 2.541 0.056 -0.057 0.019 -0.141 -0.328 -2.285 0.016
H19 -0.790 -1.046 1.091 0.172 0.025 -0.083 -4.632 -3.521 -1.619 0.375
H20 2.147 -2.931 0.105 0.122 0.014 -0.134 -1.195 1.147 0.157 0.075
H21 0.978 -1.765 -0.533 0.106 0.053 -0.019 -0.751 0.910 -1.430 0.002

Sum of the work: 5.463 eV. Energy above the relaxed shape: 5.825 eV